Calculated tautomers (isolated molecules, 298.15 K, ±2 kJ/mol):

tautomer A	tautomer B	ΔH (A to B) (kJ/mol)	ΔG (A to B) (kJ/mol)
CC(O)=CNC(O)=CC(N)=O	CC(=O)CNC(=O)CC(N)=O	-78	-86
C=C(O)CNC(O)=CC(=N)O	CC(=O)CNC(=O)CC(N)=O	-172	-177
CC(=O)CN=C(O)CC(=N)O	CC(=O)CNC(=O)CC(N)=O	-117	-122
C=C(O)CN=C(O)CC(=N)O	CC(=O)CNC(=O)CC(N)=O	-164	-171